# Conformers, calculated (gas phase, atoms numbered as in the SMILES, hydrogens last, from a machine-learned potential, ±0.1 kcal/mol)

## COC(=O)CSSCCc1ccccc1

conformer: shape, ΔE (kcal/mol)
- 1: C1-O2-C3-O4 -1°; O2-C3-C5-S6 172°; C3-C5-S6-S7 -74°; C5-S6-S7-C8 90°; S6-S7-C8-C9 53°, 0.00
- 2: C1-O2-C3-O4 -3°; O2-C3-C5-S6 -82°; C3-C5-S6-S7 -72°; C5-S6-S7-C8 89°; S6-S7-C8-C9 -172°, 0.22
- 3: C1-O2-C3-O4 2°; O2-C3-C5-S6 -167°; C3-C5-S6-S7 -68°; C5-S6-S7-C8 -89°; S6-S7-C8-C9 118°, 0.31
- 4: C1-O2-C3-O4 0°; O2-C3-C5-S6 -117°; C3-C5-S6-S7 85°; C5-S6-S7-C8 -101°; S6-S7-C8-C9 67°, 0.43
- 5: C1-O2-C3-O4 4°; O2-C3-C5-S6 70°; C3-C5-S6-S7 35°; C5-S6-S7-C8 74°; S6-S7-C8-C9 59°, 0.70

## O=C(CCC(=O)C(F)F)Oc1ccccc1

- 1: O1-C2-C3-C4 -20°; C2-C3-C4-C5 -65°; C3-C4-C5-O6 -2°; C4-C5-C7-F8 -53°; O1-C2-O10-C11 4°, 0.00
- 2: O1-C2-C3-C4 -3°; C2-C3-C4-C5 62°; C3-C4-C5-O6 41°; C4-C5-C7-F8 -46°; O1-C2-O10-C11 -2°, 0.56
- 3: O1-C2-C3-C4 -152°; C2-C3-C4-C5 58°; C3-C4-C5-O6 -4°; C4-C5-C7-F8 54°; O1-C2-O10-C11 6°, 1.02
- 4: O1-C2-C3-C4 -1°; C2-C3-C4-C5 180°; C3-C4-C5-O6 -1°; C4-C5-C7-F8 57°; O1-C2-O10-C11 1°, 1.20
- 5: O1-C2-C3-C4 1°; C2-C3-C4-C5 -180°; C3-C4-C5-O6 0°; C4-C5-C7-F8 59°; O1-C2-O10-C11 0°, 1.30